**Acidities, calculated (isolated molecules, 298.15 K, machine-learned potential, ±0.5 kcal/mol)**

OCc1ccc(CO)o1:

ion formed        atom  deprotonation enthalpy (kcal/mol)
[O-]Cc1ccc(CO)o1  O     367.0

C#CN(OCSC)c1nnn[nH]1:

ion formed               atom  deprotonation enthalpy (kcal/mol)
C#CN(OCSC)c1nnn[n-]1     N     322.2
[C-]#CN(OCSC)c1nnn[nH]1  C     351.5